Computed conformers of FC(F)(F)O[C@@H]1SCC[C@H]2NCC[C@H]12 (gas phase, atoms numbered as in the SMILES, hydrogens last, from a machine-learned potential, ±0.4 kJ/mol)

conformer,shape,relative energy (kJ/mol)
1,F1-C2-O5-C6 56°; C2-O5-C6-S7 -99°; O5 on C6 axial; N11 on C10 equatorial; C13 on C14 equatorial,0.00
2,F1-C2-O5-C6 53°; C2-O5-C6-S7 -93°,20.77
3,F1-C2-O5-C6 -66°; C2-O5-C6-S7 -92°,23.73
4,F1-C2-O5-C6 77°; C2-O5-C6-S7 72°; O5 on C6 axial; N11 on C10 equatorial; C13 on C14 equatorial,25.17